**Geometry (computed, isolated molecules, Å, at the energy minimum)**

C[C@H]1C[C@@H](O)N[C@H]1S(=O)(=O)c1ccccn1, C10H14N2O3S:

Rotational constants (GHz): 0.905, 0.382, 0.340

30
C[C@H]1C[C@@H](O)N[C@H]1S(=O)(=O)c1ccccn1
H 2.508 -0.875 -1.479
C 1.771 -1.655 -1.361
H -0.160 1.308 3.523
C 1.714 -2.765 -2.195
H 2.427 -2.886 -2.996
C 0.716 -3.707 -1.984
H 0.946 2.095 2.399
H -0.378 3.011 3.113
H -2.097 2.143 -1.437
H 0.095 3.033 0.269
O 1.334 -0.691 2.070
C -0.190 -3.509 -0.947
O 1.651 0.832 0.134
H -2.044 1.686 1.920
H -0.986 -4.218 -0.765
H 0.631 -4.580 -2.614
H -1.599 3.472 0.458
N -0.142 -2.457 -0.128
N -1.500 0.474 -0.347
C -0.093 2.037 2.718
C -1.013 1.681 1.561
C -1.222 1.793 -0.894
H 0.636 1.616 -1.386
C -0.914 2.633 0.358
O -0.187 1.813 -1.853
C 0.826 -1.573 -0.351
C -0.863 0.293 0.918
H -1.307 -0.512 1.502
H -1.449 -0.289 -1.004
S 0.889 -0.203 0.798

CN1CC[C@](NO)([C@H](F)[C@]2(C(F)(F)F)CNCS2)S[C@H]1[N+](=O)[O-], C10H16F4N4O3S2:

Rotational constants (GHz): 0.474, 0.140, 0.137

39
CN1CC[C@](NO)([C@H](F)[C@]2(C(F)(F)F)CNCS2)S[C@H]1[N+](=O)[O-]
C -1.126 3.526 -0.603
C 0.967 -0.464 -0.947
C 0.752 -4.074 -2.010
F 1.834 2.588 2.962
H -2.105 -0.792 1.294
F 2.890 2.687 1.093
O -2.200 0.082 0.880
F 0.186 0.529 2.521
C 1.722 2.969 1.685
S 0.581 2.821 -0.753
H 1.763 0.506 1.303
C 0.703 0.759 1.246
C 0.624 -1.660 -1.817
H -0.379 -1.573 -2.251
C 0.053 -3.124 0.060
H 0.962 -4.981 -1.447
H -0.664 3.143 2.603
H 1.514 -3.953 -2.776
C -0.801 2.828 1.571
H -0.730 4.753 0.936
H 1.326 -1.672 -2.650
C 0.069 -0.259 0.273
S 0.100 -1.829 1.302
H 0.908 0.434 -1.556
H 0.379 -4.031 0.565
N -1.434 -3.478 -0.266
O -1.816 -4.589 0.048
O -2.101 -2.646 -0.871
C 0.547 2.277 0.985
H -1.528 2.023 1.550
H -1.572 -0.560 -0.850
H -1.211 4.360 -1.294
F 1.583 4.298 1.690
N -1.286 3.926 0.761
H 1.994 -0.574 -0.597
H -1.831 2.737 -0.851
H -0.223 -4.184 -2.502
N -1.249 0.119 -0.169
N 0.800 -2.924 -1.117

CN1CC[C@](NO)([C@H](F)[C@@]2(C(F)(F)F)CNCS2)S[C@H]1[N+](=O)[O-], C10H16F4N4O3S2:

Rotational constants (GHz): 0.452, 0.155, 0.144

39
CN1CC[C@](NO)([C@H](F)[C@@]2(C(F)(F)F)CNCS2)S[C@H]1[N+](=O)[O-]
H 4.661 1.273 0.234
H 0.025 -0.613 -1.844
S -3.903 0.332 1.044
N 3.449 -1.283 1.394
H 4.724 -0.249 -0.679
C 0.081 -0.855 0.266
H 4.220 1.252 -1.478
H 0.256 0.902 -0.951
C -1.428 -0.681 0.609
H -1.556 -0.987 1.647
H -3.946 2.326 -1.036
H 2.250 0.323 -2.169
C 2.626 0.027 1.132
O -0.111 -2.996 1.225
H -2.201 0.107 -1.704
F -0.492 2.272 0.671
N 0.308 -2.279 0.061
H -4.616 -0.504 -1.110
C -4.628 0.479 -0.644
O 4.269 -1.244 2.290
H 1.312 -2.432 0.046
C 0.537 -0.145 -1.003
H -1.750 1.794 -1.433
H -0.841 -3.521 0.885
C 4.175 0.691 -0.547
H 3.113 0.713 1.822
C -2.422 0.998 -1.122
C -1.685 1.871 1.130
F -1.567 1.660 2.440
H -5.647 0.842 -0.556
N 2.778 0.477 -0.194
F -2.504 2.916 0.958
S 0.960 -0.199 1.752
C 2.035 -0.212 -1.244
O 3.259 -2.239 0.651
N -3.795 1.386 -1.381
C -2.216 0.644 0.389
H 2.381 -1.241 -1.383
F -2.113 -1.606 -0.168